Relaxed molecules, computed positions (Å). Atoms in no particular order

C1: at (-0.471, -0.524, -0.191)
H2: at (-1.462, -0.107, -0.368)
C3: at (1.163, 0.181, -2.180)
C4: at (-0.653, 0.737, 1.923)
C5: at (0.418, -0.134, -1.287)
H6: at (1.010, -0.380, 1.515)
O7: at (-1.276, 1.448, 2.599)
C8: at (0.041, -0.071, 1.156)
H9: at (1.814, 0.459, -2.970)
H10: at (-0.583, -1.608, -0.199)

SMILES: C#CCC=C=O

O1: at (-2.955, -0.307, -2.416)
H2: at (2.085, -1.129, 0.524)
H3: at (3.419, 0.283, 2.034)
H4: at (-1.234, -0.951, 0.386)
H5: at (-2.148, -0.037, -2.862)
C6: at (-1.530, -0.342, -0.472)
O7: at (-0.410, -0.085, -1.312)
C8: at (1.705, -0.127, 0.673)
H9: at (-1.948, 0.602, -0.112)
H10: at (2.577, 1.785, 1.450)
Si11: at (0.913, 0.715, -0.756)
H12: at (0.531, 2.066, -0.279)
C13: at (-2.556, -1.074, -1.301)
C14: at (2.519, 0.722, 1.635)
H15: at (0.383, 0.852, 2.190)
H16: at (-2.140, -2.036, -1.616)
H17: at (1.812, 0.809, -1.918)
H18: at (1.218, -0.652, 2.783)
C19: at (1.208, 0.164, 2.077)
H20: at (-3.448, -1.261, -0.706)

SMILES: OCCO[SiH2]C1CC1

C1: at (0.890, 1.808, -1.086)
H2: at (0.036, -1.746, 0.994)
N3: at (0.090, -1.626, -0.001)
C4: at (0.270, 2.170, 1.295)
C5: at (-0.952, 1.260, 1.176)
H6: at (-0.750, 0.325, 1.704)
H7: at (1.708, 1.658, -1.794)
C8: at (-1.312, 0.945, -0.278)
H9: at (0.621, 2.183, 2.329)
H10: at (1.422, -0.862, -1.355)
H11: at (0.416, 2.765, -1.311)
O12: at (-0.530, -2.412, -2.021)
H13: at (-0.975, -4.581, -0.570)
H14: at (-0.004, 3.197, 1.039)
H15: at (-1.818, 1.805, -0.725)
C16: at (1.690, 0.216, 0.514)
H17: at (1.470, -0.134, 1.525)
H18: at (2.284, 2.325, 0.529)
H19: at (-0.396, 0.369, -2.142)
H20: at (-1.807, 1.709, 1.686)
H21: at (-1.056, -3.686, 0.962)
H22: at (-2.334, -3.510, -0.255)
C23: at (0.801, -0.486, -0.542)
C24: at (1.394, 1.720, 0.358)
C25: at (-0.540, -2.517, -0.806)
C26: at (-0.084, 0.631, -1.132)
H27: at (-2.016, 0.113, -0.313)
H28: at (2.741, 0.001, 0.326)
C29: at (-1.263, -3.642, -0.106)

SMILES: CC(=O)N[C@@H]1C[C@@H]2CCC[C@H]1C2

O1: at (0.470, 2.187, -0.891)
H2: at (-1.789, -2.028, 1.378)
H3: at (-1.506, -0.468, -0.560)
H4: at (1.932, 0.848, -1.604)
O5: at (-0.247, -2.103, -0.087)
H6: at (-0.105, -1.597, 1.976)
H7: at (0.265, 0.549, -2.198)
C8: at (0.490, 0.254, -0.001)
H9: at (1.328, -0.104, 0.594)
C10: at (-0.631, -0.733, 0.024)
C11: at (-0.804, -1.644, 1.151)
O12: at (-0.374, 2.283, 1.243)
C13: at (0.098, 1.694, 0.328)
C14: at (0.876, 0.858, -1.354)

SMILES: O=C1OC[C@@H]1[C@@H]1CO1